Electron affinities of radicals (calculated, gas phase, 298.15 K, ±0.02 eV):

radical: anion, electron affinity (eV)
- [CH2]C(=O)COC(=O)C(N)OC(C)=O: [CH2-]C(=O)COC(=O)C(N)OC(C)=O, 2.452
- CC(=O)[CH]OC(=O)C(N)OC(C)=O: CC(=O)[CH-]OC(=O)C(N)OC(C)=O, 2.259
- CC(=O)COC(=O)[C](N)OC(C)=O: CC(=O)COC(=O)[C-](N)OC(C)=O, 1.699
- [CH2]C(=O)OC(N)C(=O)OCC(C)=O: [CH2-]C(=O)OC(N)C(=O)OCC(C)=O, 2.338
- CSc1cc([S])no1: CSc1cc([S-])no1, 2.857
- [C]#Cc1cccc(C(=O)OCC(C)C)c1: [C-]#Cc1cccc(C(=O)OCC(C)C)c1, 3.377
- [CH2]C(=O)Nc1ccc(-c2ccccc2)cc1: [CH2-]C(=O)Nc1ccc(-c2ccccc2)cc1, 2.040
- CC(=O)[N]c1ccc(-c2ccccc2)cc1: CC(=O)[N-]c1ccc(-c2ccccc2)cc1, 2.744